Computed conformers (isolated molecules, atoms numbered as in the SMILES, hydrogens last, from a machine-learned potential, ±0.1 kcal/mol):

CN(CN)c1cccc(C(N)=O)c1/C=N/OC(F)(F)F

conformer,shape,ΔE (kcal/mol)
1,C1-N2-C3-N4 65°; N2-C3-N4-H26 60°; C1-N2-C5-C6 -27°; C8-C9-C10-N11 -137°; C9-C10-N11-H31 -18°; hydrogen bond N11-H···N15 2.04 Å,0.00
2,C1-N2-C3-N4 -70°; N2-C3-N4-H26 71°; C1-N2-C5-C6 -102°; C8-C9-C10-N11 138°; C9-C10-N11-H31 16°; hydrogen bond N11-H···N15 2.04 Å,1.28
3,C1-N2-C3-N4 64°; N2-C3-N4-H26 -158°; C1-N2-C5-C6 -25°; C8-C9-C10-N11 115°; C9-C10-N11-H31 20°,1.53
4,C1-N2-C3-N4 174°; N2-C3-N4-H26 65°; C1-N2-C5-C6 48°; C8-C9-C10-N11 138°; C9-C10-N11-H31 177°; hydrogen bond N11-H···N15 2.04 Å,1.55
5,C1-N2-C3-N4 171°; N2-C3-N4-H26 64°; C1-N2-C5-C6 45°; C8-C9-C10-N11 60°; C9-C10-N11-H31 24°,1.56

CN(CN)c1cccc(C(N)=O)c1/C=N\OC(F)(F)F

conformer,shape,ΔE (kcal/mol)
1,C1-N2-C3-N4 80°; N2-C3-N4-H26 60°; C1-N2-C5-C6 21°; C8-C9-C10-N11 46°; C9-C10-N11-H31 172°,0.00
2,C1-N2-C3-N4 66°; N2-C3-N4-H26 -62°; C1-N2-C5-C6 -21°; C8-C9-C10-N11 34°; C9-C10-N11-H31 20°,0.88
3,C1-N2-C3-N4 70°; N2-C3-N4-H26 -62°; C1-N2-C5-C6 150°; C8-C9-C10-N11 34°; C9-C10-N11-H31 173°,2.15
4,C1-N2-C3-N4 73°; N2-C3-N4-H26 49°; C1-N2-C5-C6 93°; C8-C9-C10-N11 42°; C9-C10-N11-H31 25°,2.78

CN(CN)c1ccccc1N(C=O)C(=O)Nc1nnns1

conformer,shape,ΔE (kcal/mol)
1,C1-N2-C3-N4 68°; N2-C3-N4-H27 -59°; C1-N2-C5-C6 -22°; C9-C10-N11-C12 116°; C10-N11-C12-O13 176°; hydrogen bond N16-H···O13 1.83 Å,0.00
2,C1-N2-C3-N4 164°; N2-C3-N4-H27 161°; C1-N2-C5-C6 52°; C9-C10-N11-C12 76°; C10-N11-C12-O13 173°; hydrogen bond N16-H···O13 1.83 Å,0.73
3,C1-N2-C3-N4 66°; N2-C3-N4-H27 71°; C1-N2-C5-C6 104°; C9-C10-N11-C12 118°; C10-N11-C12-O13 174°; hydrogen bond N16-H···O13 1.83 Å,1.61
4,C1-N2-C3-N4 59°; N2-C3-N4-H27 161°; C1-N2-C5-C6 -109°; C9-C10-N11-C12 -117°; C10-N11-C12-O13 -175°; hydrogen bond N16-H···O13 1.83 Å,2.21
5,C1-N2-C3-N4 177°; N2-C3-N4-H27 -175°; C1-N2-C5-C6 95°; C9-C10-N11-C12 -71°; C10-N11-C12-O13 -177°; hydrogen bond N16-H···O13 1.84 Å,3.10

CN(CN)c1cccnc1Cc1ncnn1[P@@](C)CC(C)(C)C

conformer,shape,ΔE (kcal/mol)
1,C1-N2-C3-N4 -74°; N2-C3-N4-H29 67°; C1-N2-C5-C6 -20°; N9-C10-C11-C12 132°; C10-C11-C12-N13 129°; hydrogen bond N4-H···N13 2.23 Å,0.00
2,C1-N2-C3-N4 68°; N2-C3-N4-H29 -152°; C1-N2-C5-C6 -29°; N9-C10-C11-C12 -35°; C10-C11-C12-N13 127°,1.54
3,C1-N2-C3-N4 70°; N2-C3-N4-H29 -163°; C1-N2-C5-C6 67°; N9-C10-C11-C12 126°; C10-C11-C12-N13 -41°,2.11
4,C1-N2-C3-N4 68°; N2-C3-N4-H29 -171°; C1-N2-C5-C6 102°; N9-C10-C11-C12 33°; C10-C11-C12-N13 -112°,3.43
5,C1-N2-C3-N4 67°; N2-C3-N4-H29 60°; C1-N2-C5-C6 -20°; N9-C10-C11-C12 135°; C10-C11-C12-N13 119°,5.34

CN(CN)c1nc(NC(=O)N(C)c2nnsn2)nc(C#N)c1N

conformer,shape,ΔE (kcal/mol)
1,C1-N2-C3-N4 106°; N2-C3-N4-H29 -176°; C1-N2-C5-N6 5°; N6-C7-N8-C9 -23°; C7-N8-C9-O10 -1°; hydrogen bond N8-H···N14 1.87 Å; hydrogen bond N23-H···N4 2.02 Å,0.00
2,C1-N2-C3-N4 63°; N2-C3-N4-H29 -59°; C1-N2-C5-N6 -14°; N6-C7-N8-C9 172°; C7-N8-C9-O10 -3°; hydrogen bond N8-H···N14 1.86 Å,2.20
3,C1-N2-C3-N4 -77°; N2-C3-N4-H29 -58°; C1-N2-C5-N6 -10°; N6-C7-N8-C9 6°; C7-N8-C9-O10 1°; hydrogen bond N8-H···N14 1.85 Å,2.32
4,C1-N2-C3-N4 78°; N2-C3-N4-H29 -63°; C1-N2-C5-N6 9°; N6-C7-N8-C9 28°; C7-N8-C9-O10 2°; hydrogen bond N8-H···N14 1.88 Å,2.42
5,C1-N2-C3-N4 -180°; N2-C3-N4-H29 -51°; C1-N2-C5-N6 36°; N6-C7-N8-C9 -2°; C7-N8-C9-O10 1°; hydrogen bond N8-H···N14 1.85 Å,5.43

CN(CN)c1nncs1

conformer,shape,ΔE (kcal/mol)
1,C1-N2-C3-N4 79°; N2-C3-N4-H15 -58°; C1-N2-C5-N6 -158°,0.00
2,C1-N2-C3-N4 139°; N2-C3-N4-H15 64°; C1-N2-C5-N6 163°,0.48
3,C1-N2-C3-N4 73°; N2-C3-N4-H15 -60°; C1-N2-C5-N6 10°,0.65
4,C1-N2-C3-N4 62°; N2-C3-N4-H15 -162°; C1-N2-C5-N6 165°,2.20